# Electron affinities of radicals (computed, isolated molecules, 298.15 K, ±0.5 kcal/mol)

radical: anion, electron affinity (kcal/mol)
- O=C([CH]c1cccs1)OCCCl: O=C([CH-]c1cccs1)OCCCl, 50.0
- O=C([CH]c1ccncc1)OCBr: O=C([CH-]c1ccncc1)OCBr, 65.9